Computed bond dissociation enthalpy by substituent (isolated molecules, 298.15 K, ±2 kJ/mol)

| substituent | molecule | product | bond dissociation enthalpy (kJ/mol) |
| --- | --- | --- | --- |
| chloro | CC(=O)NC(=O)NCl | CC(=O)NC(=O)[N]Cl + [H] | 405.3 |
| 2-hydroxyethyl | CC(=O)NC(=O)NCCO | CC(=O)NC(=O)[N]CCO + [H] | 459.4 |
| hydroxymethyl | CC(=O)NC(=O)NCO | CC(=O)NC(=O)[N]CO + [H] | 463.1 |
| H | CC(=O)NC(N)=O | CC(=O)NC([NH])=O + [H] | 480.5 |
| carbamoyl | CC(=O)NC(=O)NC(N)=O | CC(=O)NC(=O)[N]C(N)=O + [H] | 490.7 |
| methoxycarbonyl | COC(=O)NC(=O)NC(C)=O | COC(=O)[N]C(=O)NC(C)=O + [H] | 491.1 |

| substituent | molecule | product | bond dissociation enthalpy (kJ/mol) |
| --- | --- | --- | --- |
| cyclopropyl | c1cc(C2CCC2)cc(C2CC2)c1 | [c]1c(C2CCC2)cccc1C1CC1 + [H] | 465.8 |
| methyl | Cc1cccc(C2CCC2)c1 | Cc1[c]c(C2CCC2)ccc1 + [H] | 468.1 |
| H | c1ccc(C2CCC2)cc1 (cyclobutylbenzene) | [c]1ccccc1C1CCC1 + [H] | 468.5 |
| vinyl | C=Cc1cccc(C2CCC2)c1 | C=Cc1[c]c(C2CCC2)ccc1 + [H] | 469.9 |
| hydroxymethyl | OCc1cccc(C2CCC2)c1 | OCc1[c]c(C2CCC2)ccc1 + [H] | 471.6 |
| trifluoromethyl | FC(F)(F)c1cccc(C2CCC2)c1 | FC(F)(F)c1[c]c(C2CCC2)ccc1 + [H] | 474.5 |
| cyano | N#Cc1cccc(C2CCC2)c1 | N#Cc1[c]c(C2CCC2)ccc1 + [H] | 476.3 |
| nitro | O=[N+]([O-])c1cccc(C2CCC2)c1 | O=[N+]([O-])c1[c]c(C2CCC2)ccc1 + [H] | 480.5 |

| substituent | molecule | product | bond dissociation enthalpy (kJ/mol) |
| --- | --- | --- | --- |
| dimethylamino | COCNc1cccc(N(C)C)c1 | COCNc1cc[c]c(N(C)C)c1 + [H] | 469.2 |
| tert-butyl | COCNc1cccc(C(C)(C)C)c1 | COCNc1cc[c]c(C(C)(C)C)c1 + [H] | 469.6 |
| acetamido | COCNc1cccc(NC(C)=O)c1 | COCNc1cc[c]c(NC(C)=O)c1 + [H] | 474.2 |
| ethyl | CCc1cccc(NCOC)c1 | CCc1[c]ccc(NCOC)c1 + [H] | 474.9 |
| methoxy | COCNc1cccc(OC)c1 | COCNc1cc[c]c(OC)c1 + [H] | 475.9 |
| vinyl | C=Cc1cccc(NCOC)c1 | C=Cc1[c]ccc(NCOC)c1 + [H] | 476.3 |
| methylthio | COCNc1cccc(SC)c1 | COCNc1cc[c]c(SC)c1 + [H] | 478.0 |
| hydroxy | COCNc1cccc(O)c1 | COCNc1cc[c]c(O)c1 + [H] | 478.6 |
| acetoxy | COCNc1cccc(OC(C)=O)c1 | COCNc1cc[c]c(OC(C)=O)c1 + [H] | 480.6 |
| bromo | COCNc1cccc(Br)c1 | COCNc1cc[c]c(Br)c1 + [H] | 481.1 |
| cyano | COCNc1cccc(C#N)c1 | COCNc1cc[c]c(C#N)c1 + [H] | 483.1 |
| nitro | COCNc1cccc([N+](=O)[O-])c1 | COCNc1cc[c]c([N+](=O)[O-])c1 + [H] | 487.1 |